# Heats of reaction (calculated, gas phase, 298.15 K, from a machine-learned potential, ±3 kJ/mol)

reaction: type | reaction enthalpy (kJ/mol) | Gibbs energy of reaction (kJ/mol)
- C=Cc1ncno1 + 1,3-butadiene, C=CC=C -> C1=CCC(c2ncno2)CC1: Diels-Alder reaction with 1,3-butadiene | -162 | -102
- C=Cc1ncno1 + bromine, BrBr -> BrCC(Br)c1ncno1: addition of bromine to the C=C bond | -97 | -51